## Bond lengths and angles (computed, gas phase, atoms numbered as in the SMILES, hydrogens last)

### CC(=O)OC(=O)CCO

bond,length (Å)
C1-C2,1.494
C2=O3,1.189
C2-O4,1.395
O4-C5,1.377
C5=O6,1.196
C5-C7,1.500
C7-C8,1.518
C8-O9,1.413
C1-H10,1.088
C1-H11,1.088
C1-H12,1.084
C7-H13,1.091
C7-H14,1.092
C8-H15,1.092
C8-H16,1.087
O9-H17,0.961

angle,value (degrees)
C1-C2-O3,127.4
C1-C2-O4,109.9
O3-C2-O4,122.6
C2-O4-C5,119.3
O4-C5-O6,123.1
O4-C5-C7,110.8
O6-C5-C7,125.9
C5-C7-C8,111.4
C7-C8-O9,112.0

### CC(=O)OC(=O)CN(C)C

bond,length (Å)
C1-C2,1.492
C2=O3,1.196
C2-O4,1.379
O4-C5,1.381
C5=O6,1.192
C5-C7,1.515
C7-N8,1.448
N8-C9,1.454
N8-C10,1.453
C1-H11,1.088
C1-H12,1.084
C1-H13,1.087
C7-H14,1.097
C7-H15,1.089
C9-H16,1.090
C9-H17,1.099
C9-H18,1.088
C10-H19,1.099
C10-H20,1.088
C10-H21,1.089

angle,value (degrees)
C1-C2-O3,126.9
C1-C2-O4,110.5
O3-C2-O4,122.5
C2-O4-C5,118.8
O4-C5-O6,119.5
O4-C5-C7,115.4
O6-C5-C7,124.9
C5-C7-N8,111.7
C7-N8-C9,110.7
C7-N8-C10,110.9
C9-N8-C10,111.2

### CC(=O)OC(=O)CS(C)(=O)=O

bond,length (Å)
C1-C2,1.489
C2=O3,1.194
C2-O4,1.388
O4-C5,1.370
C5=O6,1.194
C5-C7,1.509
C7-S8,1.788
S8-C9,1.763
S8=O10,1.429
S8=O11,1.434
C1-H12,1.089
C1-H13,1.084
C1-H14,1.087
C7-H15,1.087
C7-H16,1.086
C9-H17,1.087
C9-H18,1.087
C9-H19,1.086

angle,value (degrees)
C1-C2-O3,127.6
C1-C2-O4,110.0
O3-C2-O4,122.4
C2-O4-C5,122.0
O4-C5-O6,119.0
O4-C5-C7,117.8
O6-C5-C7,122.7
C5-C7-S8,112.8
C7-S8-C9,103.7
C7-S8-O10,106.7
C7-S8-O11,107.9
C9-S8-O10,108.7
C9-S8-O11,108.3
O10-S8-O11,120.4

### CC(=O)OC(=O)Cc1ccc(C(F)(F)F)cc1

bond,length (Å)
C1-C2,1.493
C2=O3,1.199
C2-O4,1.368
O4-C5,1.394
C5=O6,1.190
C5-C7,1.512
C7-C8,1.507
C8:C9,1.396
C9:C10,1.387
C10:C11,1.392
C11-C12,1.499
C12-F13,1.336
C12-F14,1.342
C12-F15,1.336
C11:C16,1.389
C16:C17,1.390
C17:C8,1.392
C1-H18,1.084
C1-H19,1.087
C1-H20,1.090
C7-H21,1.088
C7-H22,1.088
C9-H23,1.082
C10-H24,1.080
C16-H25,1.080
C17-H26,1.081

angle,value (degrees)
C1-C2-O3,126.7
C1-C2-O4,110.4
O3-C2-O4,123.0
C2-O4-C5,120.2
O4-C5-O6,118.3
O4-C5-C7,116.4
O6-C5-C7,125.1
C5-C7-C8,112.9
C7-C8-C9,119.8
C7-C8-C17,121.1
C9-C8-C17,119.1
C8-C9-C10,120.7
C9-C10-C11,119.6
C10-C11-C12,119.7